Effects of one substituent (computed, isolated molecules, 298.15 K, machine-learned potential, ±0.03 eV)

Addition of methanol to the carbonyl group with CO:

substituent,molecule,product,reaction enthalpy (eV)
trifluoromethyl,O=CCC(CF)CC(F)(F)F,COC(O)CC(CF)CC(F)(F)F,-0.487
H,CC(CF)CC=O,COC(O)CC(C)CF,-0.483
phenoxy,O=CCC(CF)COc1ccccc1,COC(O)CC(CF)COc1ccccc1,-0.458
difluoromethyl,O=CCC(CF)CC(F)F,COC(O)CC(CF)CC(F)F,-0.445
chloromethyl,O=CCC(CF)CCCl,COC(O)CC(CF)CCCl,-0.440
2-hydroxyethyl,O=CCC(CF)CCCO,COC(O)CC(CF)CCCO,-0.357

Bond dissociation enthalpy:

substituent,molecule,product,bond dissociation enthalpy (eV)
carbamoyl,NC(=O)c1cccc(C(=O)Cc2ccccc2)c1,NC(=O)c1[c]c(C(=O)Cc2ccccc2)ccc1 + [H],4.726
dimethylamino,CN(C)c1cccc(C(=O)Cc2ccccc2)c1,CN(C)c1[c]c(C(=O)Cc2ccccc2)ccc1 + [H],4.771
cyclopropyl,O=C(Cc1ccccc1)c1cccc(C2CC2)c1,O=C(Cc1ccccc1)c1[c]c(C2CC2)ccc1 + [H],4.775
isopropyl,CC(C)c1cccc(C(=O)Cc2ccccc2)c1,CC(C)c1[c]c(C(=O)Cc2ccccc2)ccc1 + [H],4.788
acetyl,CC(=O)c1cccc(C(=O)Cc2ccccc2)c1,CC(=O)c1[c]c(C(=O)Cc2ccccc2)ccc1 + [H],4.793
ethyl,CCc1cccc(C(=O)Cc2ccccc2)c1,CCc1[c]c(C(=O)Cc2ccccc2)ccc1 + [H],4.812
methylthio,CSc1cccc(C(=O)Cc2ccccc2)c1,CSc1[c]c(C(=O)Cc2ccccc2)ccc1 + [H],4.813
vinyl,C=Cc1cccc(C(=O)Cc2ccccc2)c1,C=Cc1[c]c(C(=O)Cc2ccccc2)ccc1 + [H],4.814
mercapto,O=C(Cc1ccccc1)c1cccc(S)c1,O=C(Cc1ccccc1)c1[c]c(S)ccc1 + [H],4.816
hydroxymethyl,O=C(Cc1ccccc1)c1cccc(CO)c1,O=C(Cc1ccccc1)c1[c]c(CO)ccc1 + [H],4.820
methyl,Cc1cccc(C(=O)Cc2ccccc2)c1,Cc1[c]c(C(=O)Cc2ccccc2)ccc1 + [H],4.820
H,O=C(Cc1ccccc1)c1ccccc1,O=C(Cc1ccccc1)c1[c]cccc1 + [H],4.834
aminomethyl,NCc1cccc(C(=O)Cc2ccccc2)c1,NCc1[c]c(C(=O)Cc2ccccc2)ccc1 + [H],4.842
amino,Nc1cccc(C(=O)Cc2ccccc2)c1,Nc1[c]c(C(=O)Cc2ccccc2)ccc1 + [H],4.863
hydroxy,O=C(Cc1ccccc1)c1cccc(O)c1,O=C(Cc1ccccc1)c1[c]c(O)ccc1 + [H],4.866
formyl,O=Cc1cccc(C(=O)Cc2ccccc2)c1,O=Cc1[c]c(C(=O)Cc2ccccc2)ccc1 + [H],4.870
bromo,O=C(Cc1ccccc1)c1cccc(Br)c1,O=C(Cc1ccccc1)c1[c]c(Br)ccc1 + [H],4.873
carboxy,O=C(O)c1cccc(C(=O)Cc2ccccc2)c1,O=C(O)c1[c]c(C(=O)Cc2ccccc2)ccc1 + [H],4.873
ethynyl,C#Cc1cccc(C(=O)Cc2ccccc2)c1,C#Cc1[c]c(C(=O)Cc2ccccc2)ccc1 + [H],4.878
cyano,N#Cc1cccc(C(=O)Cc2ccccc2)c1,N#Cc1[c]c(C(=O)Cc2ccccc2)ccc1 + [H],4.895
chloro,O=C(Cc1ccccc1)c1cccc(Cl)c1,O=C(Cc1ccccc1)c1[c]c(Cl)ccc1 + [H],4.896
nitro,O=C(Cc1ccccc1)c1cccc([N+](=O)[O-])c1,O=C(Cc1ccccc1)c1[c]c([N+](=O)[O-])ccc1 + [H],4.923
fluoro,O=C(Cc1ccccc1)c1cccc(F)c1,O=C(Cc1ccccc1)c1[c]c(F)ccc1 + [H],4.942
methoxy,COc1cccc(C(=O)Cc2ccccc2)c1,COc1[c]c(C(=O)Cc2ccccc2)ccc1 + [H],4.947

Proton affinity:

substituent,molecule,product,proton affinity (eV)
trifluoromethyl,N#CC(N)(CO)C(F)(F)F,[NH+]#CC(N)(CO)C(F)(F)F,8.011
bromo,N#CC(N)(Br)CO,[NH+]#CC(N)(Br)CO,8.069
ethynyl,C#CC(N)(C#N)CO,C#CC(N)(C#[NH+])CO,8.268
H,N#CC(N)CO,[NH+]#CC(N)CO,8.273
4-chlorophenyl,N#CC(N)(CO)c1ccc(Cl)cc1,[NH+]#CC(N)(CO)c1ccc(Cl)cc1,8.368
methyl,CC(N)(C#N)CO,CC(N)(C#[NH+])CO,8.405
isopropenyl,C=C(C)C(N)(C#N)CO,C=C(C)C(N)(C#[NH+])CO,8.452
2-oxopropyl,CC(=O)CC(N)(C#N)CO,CC(=O)CC(N)(C#[NH+])CO,8.619